**Bonds broken and formed (computed, isolated molecules, 298.15 K, bond dissociation enthalpies in kcal/mol, from a machine-learned potential, ±0.6 kcal/mol)**

NC(=O)CC(N)CC(F)(F)F + chlorine, ClCl → hydrogen chloride, Cl + NC(=O)C(Cl)C(N)CC(F)(F)F
Broken: H-C in NC(=O)CC(N)CC(F)(F)F 97.1, Cl-Cl in chlorine, ClCl 57.8
Formed: H-Cl in hydrogen chloride, Cl 103.0, C-Cl in NC(=O)C(Cl)C(N)CC(F)(F)F 79.2
ΔH = 154.9 - 182.2 = -27.3 kcal/mol

NC(=O)CC(N)CC(N)=O + methane, C → methylamine, CN + NC(=O)CC(N)CC=O
Broken: N-C in NC(=O)CC(N)CC(N)=O 100.2, C-H in methane, C 104.7
Formed: N-C in methylamine, CN 84.2, C-H in NC(=O)CC(N)CC=O 90.1
ΔH = 204.9 - 174.3 = 30.6 kcal/mol

NC(=O)CC(N)Cc1ccccc1 + chloromethane, CCl → CC(N)CC(N)=O + chloromethylbenzene, ClCc1ccccc1
Broken: C-C in NC(=O)CC(N)Cc1ccccc1 72.2, C-Cl in chloromethane, CCl 83.6
Formed: C-C in CC(N)CC(N)=O 83.3, C-Cl in chloromethylbenzene, ClCc1ccccc1 71.6
ΔH = 155.8 - 154.9 = 0.9 kcal/mol